Calculated geometry and vibrations (isolated molecules, Å, at the energy minimum)

O=[N+]([O-])OCCC(F)F, C3H5F2NO3

Vibrational wavenumbers, cm⁻¹: 48, 57, 82, 142, 231, 254, 314, 463, 518, 572, 587, 724, 774, 823, 884, 960, 1009, 1081, 1136, 1144, 1159, 1252, 1284, 1316, 1361, 1403, 1425, 1452, 1476, 1524, 1710, 3075, 3088, 3118, 3135, 3150
Zero-point energy: 61.1 kcal/mol
Entropy at 298.15 K (vibrations below 60 cm^-1 counted as 60): 395.5 J/(mol K)
Rotational constants (GHz): 3.977, 0.705, 0.690

14
C3H5F2NO3
H 1.199 -0.175 0.798
F -2.306 -2.009 0.283
H -1.933 -0.081 0.589
H 1.596 -0.152 -0.931
C -0.299 -1.082 -0.474
H 0.134 -2.081 -0.445
F -0.894 -1.278 1.786
O 2.177 2.024 0.143
N 1.028 2.291 -0.104
O 0.487 3.354 -0.192
O 0.153 1.215 -0.334
C 0.792 -0.071 -0.205
H -0.731 -0.924 -1.461
C -1.404 -1.031 0.548

CC#C[C@](N)(O)Cc1ccc([N+](=O)[O-])cc1, C11H12N2O3

Vibrational wavenumbers, cm⁻¹: 23, 26, 37, 55, 69, 93, 117, 155, 216, 242, 280, 296, 303, 314, 324, 352, 405, 421, 427, 430, 499, 529, 564, 597, 641, 658, 676, 716, 771, 829, 853, 867, 875, 888, 894, 978, 987, 998, 1037, 1056, 1057, 1065, 1098, 1120, 1134, 1150, 1198, 1214, 1236, 1313, 1333, 1342, 1352, 1386, 1416, 1420, 1448, 1482, 1490, 1492, 1535, 1584, 1650, 1654, 1664, 2318, 3050, 3056, 3121, 3125, 3129, 3192, 3194, 3234, 3234, 3501, 3591, 3803
Zero-point energy: 137.1 kcal/mol
Entropy at 298.15 K (vibrations below 60 cm^-1 counted as 60): 534.8 J/(mol K)
Rotational constants (GHz): 0.927, 0.285, 0.241

28
C11H12N2O3
O -2.106 -4.240 -1.297
C 1.774 1.249 -0.042
H 0.740 0.387 2.012
C 3.531 -0.090 -1.533
O -2.882 -4.156 0.723
H -0.370 0.135 -1.945
C -1.273 -1.665 -1.225
C 2.567 0.639 -0.716
H 4.316 -0.516 -0.910
C -1.109 0.387 0.052
H 2.024 3.424 1.271
H -1.958 0.322 2.021
H -1.308 2.373 0.816
H -2.675 -2.058 1.842
H 3.043 -0.902 -2.069
C -2.168 -1.563 1.029
C -0.634 1.805 0.173
C -1.911 -2.254 -0.144
N 1.087 3.320 0.904
C -0.874 -0.341 -1.116
H -1.101 -2.240 -2.121
C -1.763 -0.237 1.117
N -2.333 -3.656 -0.247
O 0.770 1.344 2.106
C 0.771 1.924 0.797
H 3.994 0.572 -2.261
H -0.604 2.286 -0.803
H 0.452 3.749 1.566

CP(C)C1=CCC[C@H]1B(O)O, C7H14BO2P

Vibrational wavenumbers, cm⁻¹: 36, 43, 77, 120, 136, 178, 199, 219, 226, 249, 280, 288, 378, 418, 444, 552, 587, 611, 644, 687, 690, 732, 788, 822, 827, 862, 882, 888, 923, 928, 966, 971, 1025, 1027, 1046, 1056, 1080, 1141, 1218, 1230, 1254, 1287, 1314, 1325, 1329, 1343, 1381, 1441, 1467, 1469, 1476, 1482, 1492, 1509, 1625, 3014, 3028, 3031, 3049, 3064, 3083, 3105, 3119, 3120, 3127, 3130, 3190, 3828, 3850
Zero-point energy: 130.7 kcal/mol
Entropy at 298.15 K (vibrations below 60 cm^-1 counted as 60): 468.3 J/(mol K)
Rotational constants (GHz): 1.320, 0.684, 0.584

25
C7H14BO2P
C -1.357 1.269 1.457
C 1.862 -2.024 1.309
H -2.363 2.044 -0.346
H 2.541 -2.852 1.109
B 0.066 1.867 -1.418
H -2.692 0.355 0.032
H 0.249 -0.075 2.371
P 1.474 -1.192 -0.278
C 0.103 -0.122 0.221
H 0.966 -2.406 1.799
H -1.055 -0.013 -1.628
O 1.069 2.507 -0.749
H 1.210 -3.330 -1.386
C -1.919 1.125 0.035
H 2.371 -1.331 1.977
H -0.255 -2.935 -0.459
H 0.071 -2.148 -2.018
H 1.303 2.044 0.060
O -0.328 2.365 -2.622
H 0.184 3.138 -2.869
C -0.233 0.264 1.464
C -0.715 0.628 -0.813
H -0.972 2.279 1.634
H -2.104 1.075 2.226
C 0.524 -2.532 -1.106